# Computed electron affinities of radicals (gas phase, 298.15 K, from a machine-learned potential, ±0.5 kcal/mol)

radical: anion; electron affinity (kcal/mol)
[CH2]C(=O)CC1=CC1CN: [CH2-]C(=O)CC1=CC1CN; 53.5
CC(=O)[CH]C1=CC1CN: CC(=O)[CH-]C1=CC1CN; 51.4
CC(=O)CC1=CC1C[NH]: CC(=O)CC1=CC1C[NH-]; 26.4
[CH2]C(=O)NC1=CC1: [CH2-]C(=O)NC1=CC1; 46.7
CC(=O)[N]C1=CC1: CC(=O)[N-]C1=CC1; 58.1
[CH2]C(=O)OC1=CC1: [CH2-]C(=O)OC1=CC1; 51.9
CC(C)C1=C[C]1C=O: CC(C)C1=C[C-]1C=O; 15.8